Calculated enthalpies of isomers of C13H17N3O3S (isolated molecules, 298.15 K, from a machine-learned potential, ±0.013 eV)

isomer: enthalpy above the lowest of these (eV)
N#C[C@H]1CC[C@H](C(=O)[C@@H]2O[C@@H]3[C@@H]2SCN[C@@H]3C(N)=O)C1: 0.626
N#C[C@H]1CC[C@H](C(=O)[C@@H]2O[C@@H]3[C@@H]2SCN[C@H]3C(N)=O)C1: 0.637
N#C[C@H]1CC[C@H](C(=O)[C@H]2O[C@@H]3[C@H]2SCN[C@@H]3C(N)=O)C1: 0.000
N#C[C@H]1CC[C@H](C(=O)[C@H]2O[C@H]3[C@@H]2SCN[C@@H]3C(N)=O)C1: 0.169